Calculated acidities (isolated molecules, 298.15 K, machine-learned potential, ±0.5 kcal/mol)

NCc1cscn1:

ion formed: atom; deprotonation enthalpy (kcal/mol)
- [NH-]Cc1cscn1: N; 392.8

O=CCCF:

- O=C[CH-]CF: C; 353.2

CC(C)COc1cccc(C(=O)O)c1:

- CC(C)COc1cccc(C(=O)[O-])c1: O; 339.7

CC(=O)OC(O)C(=O)OCC(=O)O:

- CC(=O)OC(O)C(=O)OCC(=O)[O-]: O; 327.1
- [CH2-]C(=O)OC(O)C(=O)OCC(=O)O: C; 344.7
- CC(=O)O[C-](O)C(=O)OCC(=O)O: C; 348.9
- CC(=O)OC(O)C(=O)O[CH-]C(=O)O: C; 353.0

Cc1nn[nH]c1CO:

- Cc1nn[n-]c1CO: N; 336.9
- Cc1nn[nH]c1C[O-]: O; 355.0

C#Cc1cc(C#N)ccn1:

- [C-]#Cc1cc(C#N)ccn1: C; 359.4

C=CCC(=NO)C(C)(C)C:

- C=CCC(=N[O-])C(C)(C)C: O; 360.7

CC(=O)CC(C)(C)CO:

- CC(=O)[CH-]C(C)(C)CO: C; 353.3
- [CH2-]C(=O)CC(C)(C)CO: C; 353.9
- CC(=O)CC(C)(C)C[O-]: O; 365.0